**Calculated reaction enthalpies from bond strengths (isolated molecules, 298.15 K, bond dissociation enthalpies in kcal/mol, machine-learned potential, ±0.5 kcal/mol)**

C=CC1COC1=O + bromine (BrBr) -> O=C1OCC1Br + C=CBr: ΔH 0.2 kcal/mol
  broken: C-C in C=CC1COC1=O 100.0, Br-Br in bromine (BrBr) 46.0
  formed: C-Br in O=C1OCC1Br 66.0, C-Br in C=CBr 79.8

C=CCC1COC1=O + chlorine (ClCl) -> O=C1OCC1CCl + vinyl chloride (C=CCl): ΔH -19.7 kcal/mol
  broken: C-C in C=CCC1COC1=O 100.5, Cl-Cl in chlorine (ClCl) 57.8
  formed: C-Cl in O=C1OCC1CCl 83.4, C-Cl in vinyl chloride (C=CCl) 94.6